Electron affinities of radicals (calculated, isolated molecules, 298.15 K, ±0.02 eV):

radical: anion | electron affinity (eV)
- [CH2]C(=O)Nc1csc(CN)n1: [CH2-]C(=O)Nc1csc(CN)n1 | 1.987
- CC(=O)[N]c1csc(CN)n1: CC(=O)[N-]c1csc(CN)n1 | 2.840
- CC(=O)Nc1csc(C[NH])n1: CC(=O)Nc1csc(C[NH-])n1 | 1.518